# Electron affinities of radicals, calculated (gas phase, 298.15 K, machine-learned potential, ±0.5 kcal/mol)

{"radical": "CC(=O)[CH]CC(C)Cl", "anion": "CC(=O)[CH-]CC(C)Cl", "electron_affinity_kcal_per_mol": 47.6}
{"radical": "[CH2]C(=O)CCC(C)Cl", "anion": "[CH2-]C(=O)CCC(C)Cl", "electron_affinity_kcal_per_mol": 48.3}
{"radical": "CC#CC(Cl)CC[O]", "anion": "CC#CC(Cl)CC[O-]", "electron_affinity_kcal_per_mol": 50.6}
{"radical": "CC#CC(Cl)C[O]", "anion": "CC#CC(Cl)C[O-]", "electron_affinity_kcal_per_mol": 54.5}
{"radical": "CC(C)(C)C(Cl)C[O]", "anion": "CC(C)(C)C(Cl)C[O-]", "electron_affinity_kcal_per_mol": 54.6}
{"radical": "CC(Cl)B([O])O", "anion": "CC(Cl)B([O-])O", "electron_affinity_kcal_per_mol": 76.9}